Vibrations (calculated, isolated molecules, harmonic):

O=[N+]([O-])[C@H]1N[C@@H]1B(O)O, C2H5BN2O4:

Vibrational wavenumbers, cm⁻¹: 66, 88, 113, 168, 239, 326, 391, 491, 523, 565, 652, 693, 711, 746, 823, 841, 922, 953, 1026, 1043, 1075, 1106, 1152, 1199, 1272, 1304, 1353, 1401, 1448, 1493, 1622, 3167, 3227, 3500, 3778, 3856
Zero-point energy: 2.686 eV
Entropy at 298.15 K (vibrations below 60 cm^-1 counted as 60): 383.4 J/(mol K)
Rotational constants (GHz): 3.628, 0.884, 0.828

CC(C)N[C@H](C(=O)O)[Si](C)(C)C, C8H19NO2Si:

Vibrational wavenumbers, cm⁻¹: 19, 48, 63, 104, 111, 126, 149, 152, 167, 177, 184, 199, 225, 237, 247, 270, 298, 331, 355, 411, 482, 578, 596, 643, 681, 685, 703, 709, 736, 768, 786, 823, 849, 860, 870, 873, 900, 927, 936, 969, 993, 1101, 1124, 1169, 1197, 1215, 1237, 1293, 1295, 1302, 1304, 1368, 1379, 1411, 1423, 1428, 1454, 1457, 1459, 1467, 1470, 1476, 1485, 1493, 1506, 1516, 1521, 1819, 2962, 3013, 3025, 3027, 3032, 3034, 3040, 3104, 3108, 3108, 3110, 3113, 3114, 3120, 3122, 3127, 3131, 3496, 3518
Zero-point energy: 7.248 eV
Entropy at 298.15 K (vibrations below 60 cm^-1 counted as 60): 537.5 J/(mol K)
Rotational constants (GHz): 1.021, 0.589, 0.464

CSNC(=O)NCC#N, C4H7N3OS:

Vibrational wavenumbers, cm⁻¹: 26, 36, 89, 93, 175, 214, 238, 300, 325, 344, 470, 519, 532, 568, 670, 710, 771, 843, 915, 962, 978, 981, 1066, 1174, 1259, 1314, 1352, 1379, 1388, 1466, 1471, 1488, 1564, 1772, 2294, 3042, 3084, 3138, 3138, 3148, 3600, 3607
Zero-point energy: 3.255 eV
Entropy at 298.15 K (vibrations below 60 cm^-1 counted as 60): 423.8 J/(mol K)
Rotational constants (GHz): 1.982, 0.889, 0.709